Computed bond dissociation enthalpies (gas phase, 298.15 K, some bonds left out, ±0.5 kcal/mol):

CCCCC(C)CN:

bond: radicals formed, bond dissociation enthalpy (kcal/mol)
- C-H: [CH2]CCCC(C)CN + hydrogen atom ([H]), 101.3
- C-H: [CH2]C(CN)CCCC + hydrogen atom ([H]), 101.2
- N-H: CCCCC(C)C[NH] + hydrogen atom ([H]), 99.2
- C-H: C[CH]CCC(C)CN + hydrogen atom ([H]), 98.9
- C-H: CC[CH]CC(C)CN + hydrogen atom ([H]), 98.4
- C-H: CCC[CH]C(C)CN + hydrogen atom ([H]), 98.3
- C-H: CCCC[C](C)CN + hydrogen atom ([H]), 96.9
- C-H: CCCCC(C)[CH]N + hydrogen atom ([H]), 92.6
- C-C: methyl radical ([CH3]) + [CH2]CCC(C)CN, 89.4
- C-C: CCCC[CH]CN + methyl radical ([CH3]), 88.5
- C-C: [CH2]CC + [CH2]C(C)CN, 88.2
- C-C: ethyl radical ([CH2]C) + [CH2]CC(C)CN, 88.0
- C-C: [CH2]CCC + C[CH]CN, 87.4
- C-N: [CH2]C(C)CCCC + amino radical ([NH2]), 85.4
- C-C: C[CH]CCCC + [CH2]N, 80.1

OCCOc1nnsn1:

- C-O: [O]CCO + [c]1nnsn1, 109.9
- O-H: [O]CCOc1nnsn1 + hydrogen atom ([H]), 107.4
- C-H: OC[CH]Oc1nnsn1 + hydrogen atom ([H]), 99.5
- C-O: hydroxyl radical ([OH]) + [CH2]COc1nnsn1, 96.0
- C-H: O[CH]COc1nnsn1 + hydrogen atom ([H]), 92.9
- C-C: [CH2]O + [CH2]Oc1nnsn1, 88.0